**Isomers, calculated (gas phase, 298.15 K)**

C8H10O2 (±0.5 kcal/mol)

| isomer | relative enthalpy (kcal/mol) |
| --- | --- |
| C#CCC(=O)C(=O)CCC | 22.3 |
| C#CCC(=O)/C=C/COC | 44.4 |
| C=CC/C=C/C(=C)C(=O)O | 0.0 |
| C=CC[C@@H]1C=C1OC(C)=O | 45.0 |
| C=CCC=C=CCC(=O)O | 14.0 |

C8H10N2O2 (±0.5 kcal/mol)

| isomer | relative enthalpy (kcal/mol) |
| --- | --- |
| Nc1cccc(NC(=O)CO)c1 | 1.0 |
| NCC(=O)Nc1cccc(O)c1 | 0.3 |
| NCCc1cccc([N+](=O)[O-])c1 | 72.3 |
| CCNc1cccc([N+](=O)[O-])c1 | 72.7 |
| NC(=O)c1cccc(NCO)c1 | 0.0 |

C12H15NO3 (±0.3 kcal/mol)

| isomer | relative enthalpy (kcal/mol) |
| --- | --- |
| COc1ccc(COC(=O)/C=C/CN)cc1 | 0.0 |
| COc1ccc(COC(=O)/C=C\CN)cc1 | 1.8 |